Computed geometry and vibrations of C=C(CO/C=C/[C@H]1CO1)[N+](=O)[O-], C7H9NO4 (isolated molecules, Å, at the energy minimum):

21
C=C(CO/C=C/[C@H]1CO1)[N+](=O)[O-] C7H9NO4
H -0.45 2.01 0.88
H 0.73 -1.27 -0.14
O -2.41 1.82 2.33
H -0.24 -0.71 -1.50
H 3.58 0.28 -2.67
C -2.28 0.68 3.18
H -3.51 0.27 1.43
C 2.74 0.44 -2.01
H 2.59 1.39 -1.53
H -1.46 -0.86 0.41
C 1.87 -0.54 -1.79
O 3.05 -1.99 -3.17
H -1.28 0.51 3.56
O 1.23 -2.69 -2.21
C -2.51 0.53 1.74
O 0.60 0.79 -0.34
C 0.66 -0.50 -0.91
C -0.46 1.00 0.49
C -1.42 0.14 0.81
N 2.08 -1.84 -2.45
H -3.10 0.53 3.88

Frequencies (harmonic, cm-1): 38, 50, 63, 82, 123, 152, 182, 238, 300, 322, 382, 409, 456, 495, 568, 644, 648, 725, 812, 816, 834, 890, 902, 960, 971, 976, 979, 1025, 1060, 1079, 1103, 1165, 1178, 1216, 1245, 1265, 1284, 1316, 1353, 1385, 1405, 1431, 1442, 1508, 1524, 1591, 1707, 1726, 3030, 3072, 3112, 3128, 3186, 3200, 3212, 3228, 3293
Zero-point energy: 100.8 kcal/mol
Entropy at 298.15 K (vibrations below 60 cm^-1 counted as 60): 457.0 J/(mol K)
Rotational constants (GHz): 3.009, 0.330, 0.304